Computed bond dissociation enthalpies of C=NC(=O)CCC#N (gas phase, 298.15 K, ±1.9 kJ/mol)

bond	radicals formed	bond dissociation enthalpy (kJ/mol)
C-C	[CH2]CC(=O)N=C + [C]#N	503
C-H	[CH]=NC(=O)CCC#N + [H]	411
C-H	C=NC(=O)[CH]CC#N + [H]	395
C-H	C=NC(=O)C[CH]C#N + [H]	390
C-C	[CH2]C(=O)N=C + [CH2]C#N	325
C-N	C=[N] + N#CCC[C]=O	313
C-C	C=N[C]=O + [CH2]CC#N	297